Proton affinities (computed, gas phase, 298.15 K, machine-learned potential, ±2 kJ/mol):

CC(=O)OCC(N)C[N+](=O)[O-]

ion formed,atom,proton affinity (kJ/mol)
CC(=O)OCC([NH3+])C[N+](=O)[O-],N,923

C=CC1NCCc2cc(S(N)(=O)=O)ccc21

ion formed,atom,proton affinity (kJ/mol)
C=CC1[NH2+]CCc2cc(S(N)(=O)=O)ccc21,N,935
C=CC1NCCc2cc(S(N)(=O)=[OH+])ccc21,O,837

CS(=O)(=O)C1CC(=O)N(C=O)C1

ion formed,atom,proton affinity (kJ/mol)
CS(=O)(=O)C1CC(=O)N(C=[OH+])C1,O,850
CS(=O)(=O)C1CC(=[OH+])N(C=O)C1,O,848
CS(=O)(=[OH+])C1CC(=O)N(C=O)C1,O,784

NC1CCC(O)C(C(F)(F)F)C1

ion formed,atom,proton affinity (kJ/mol)
[NH3+]C1CCC(O)C(C(F)(F)F)C1,N,925
NC1CCC([OH2+])C(C(F)(F)F)C1,O,802